## Reaction energies, computed (gas phase, 298.15 K, from a machine-learned potential, ±3 kJ/mol)

reaction,reaction enthalpy (kJ/mol),Gibbs energy of reaction (kJ/mol)
CC1CCN(S)C(=O)C1 + ClCl ⇌ CC1(Cl)CCN(S)C(=O)C1 + Cl,-136,-132
CC1CCN(S)C(=O)C1 + ClCl ⇌ CC1CCN(S)C(=O)C1Cl + Cl,-112,-109
CC1CCNC(=O)C1 + ClCl ⇌ CC1CCNC(=O)C1Cl + Cl,-112,-109
CC1CCNC(=O)C1 + ClCl ⇌ CC1CC(=O)NCC1Cl + Cl,-126,-123
CN1CCC(F)CC1=O + ClCl ⇌ CN1CCC(F)(Cl)CC1=O + Cl,-134,-130
CN1CCC(F)CC1=O + ClCl ⇌ O=C1CC(F)CCN1CCl + Cl,-126,-121